# Conformers (calculated, isolated molecules, atoms numbered as in the SMILES, hydrogens last, ±0.4 kJ/mol)

## CS(=O)(=O)C(=O)/C=C/[C@@H](O)B(O)O

conformer	shape	relative energy (kJ/mol)
1	C1-S2-C5-O6 3°; S2-C5-C7-C8 179°; C7-C8-C9-O10 142°; C8-C9-O10-H20 -62°; C8-C9-B11-O12 59°; hydrogen bond O13-H···O10 2.12 Å	0.0
2	C1-S2-C5-O6 1°; S2-C5-C7-C8 -168°; C7-C8-C9-O10 149°; C8-C9-O10-H20 137°; C8-C9-B11-O12 -139°; hydrogen bond O10-H···O12 2.15 Å	5.9
3	C1-S2-C5-O6 2°; S2-C5-C7-C8 -175°; C7-C8-C9-O10 166°; C8-C9-O10-H20 113°; C8-C9-B11-O12 69°; hydrogen bond O10-H···O13 2.16 Å	21.6

## CS(=O)(=O)C(=O)/C=C\[C@@H](O)B(O)O

conformer	shape	relative energy (kJ/mol)
1	C1-S2-C5-O6 2°; S2-C5-C7-C8 -159°; C7-C8-C9-O10 152°; C8-C9-O10-H20 118°; C8-C9-B11-O12 72°; hydrogen bond O10-H···O13 2.13 Å; hydrogen bond O12-H···O6 1.88 Å	0.0
2	C1-S2-C5-O6 10°; S2-C5-C7-C8 -156°; C7-C8-C9-O10 154°; C8-C9-O10-H20 -67°; C8-C9-B11-O12 -109°; hydrogen bond O12-H···O10 2.13 Å; hydrogen bond O13-H···O6 1.96 Å	4.5
3	C1-S2-C5-O6 7°; S2-C5-C7-C8 -173°; C7-C8-C9-O10 153°; C8-C9-O10-H20 -73°; C8-C9-B11-O12 -131°; hydrogen bond O12-H···O10 2.11 Å	7.7

## CS(=O)(=O)C(=O)/C=C/[C@@H](O)C=O

conformer	shape	relative energy (kJ/mol)
1	C1-S2-C5-O6 -1°; S2-C5-C7-C8 -1°; C7-C8-C9-O10 -4°; C8-C9-O10-H19 127°; C8-C9-C11-O12 -128°; hydrogen bond O10-H···O12 2.04 Å	0.0
2	C1-S2-C5-O6 0°; S2-C5-C7-C8 179°; C7-C8-C9-O10 -3°; C8-C9-O10-H19 125°; C8-C9-C11-O12 -127°; hydrogen bond O10-H···O12 2.04 Å	5.0
3	C1-S2-C5-O6 -1°; S2-C5-C7-C8 -180°; C7-C8-C9-O10 143°; C8-C9-O10-H19 123°; C8-C9-C11-O12 -123°; hydrogen bond O10-H···O12 2.04 Å	7.6
4	C1-S2-C5-O6 -1°; S2-C5-C7-C8 -5°; C7-C8-C9-O10 137°; C8-C9-O10-H19 122°; C8-C9-C11-O12 -123°; hydrogen bond O10-H···O12 2.03 Å	8.1

## CS(=O)(=O)C(=O)/C=C\[C@@H](O)C=O

conformer	shape	relative energy (kJ/mol)
1	C1-S2-C5-O6 -1°; S2-C5-C7-C8 -165°; C7-C8-C9-O10 157°; C8-C9-O10-H19 123°; C8-C9-C11-O12 -122°; hydrogen bond O10-H···O12 2.02 Å	0.0
2	C1-S2-C5-O6 -5°; S2-C5-C7-C8 6°; C7-C8-C9-O10 145°; C8-C9-O10-H19 121°; C8-C9-C11-O12 -119°; hydrogen bond O10-H···O12 2.00 Å	9.8
3	C1-S2-C5-O6 -2°; S2-C5-C7-C8 168°; C7-C8-C9-O10 64°; C8-C9-O10-H19 -74°; C8-C9-C11-O12 27°; hydrogen bond O10-H···O6 1.97 Å	10.6

## CS(=O)(=O)C(=O)/C=C/[C@@H](O)CC#N

conformer	shape	relative energy (kJ/mol)
1	C1-S2-C5-O6 0°; S2-C5-C7-C8 3°; C7-C8-C9-O10 0°; C8-C9-O10-H20 -174°; C8-C9-C11-C12 180°	0.0
2	C1-S2-C5-O6 -2°; S2-C5-C7-C8 176°; C7-C8-C9-O10 -2°; C8-C9-O10-H20 -175°; C8-C9-C11-C12 180°	4.9
3	C1-S2-C5-O6 5°; S2-C5-C7-C8 -177°; C7-C8-C9-O10 6°; C8-C9-O10-H20 63°; C8-C9-C11-C12 -65°	7.7
4	C1-S2-C5-O6 -3°; S2-C5-C7-C8 -2°; C7-C8-C9-O10 -13°; C8-C9-O10-H20 -62°; C8-C9-C11-C12 -62°	7.8

## CS(=O)(=O)C(=O)/C=C\[C@@H](O)CC#N

conformer	shape	relative energy (kJ/mol)
1	C1-S2-C5-O6 0°; S2-C5-C7-C8 -168°; C7-C8-C9-O10 158°; C8-C9-O10-H20 -175°; C8-C9-C11-C12 -175°	0.0
2	C1-S2-C5-O6 -1°; S2-C5-C7-C8 165°; C7-C8-C9-O10 70°; C8-C9-O10-H20 -74°; C8-C9-C11-C12 58°; hydrogen bond O10-H···O6 2.02 Å	2.2
3	C1-S2-C5-O6 0°; S2-C5-C7-C8 -168°; C7-C8-C9-O10 151°; C8-C9-O10-H20 67°; C8-C9-C11-C12 -63°	2.9
4	C1-S2-C5-O6 8°; S2-C5-C7-C8 -163°; C7-C8-C9-O10 152°; C8-C9-O10-H20 -65°; C8-C9-C11-C12 -54°	5.4